A relaxed molecule, calculated positions (Å). Atoms in no particular order

13
C2H4FN3O2S
F 1.897 1.739 -1.193
N 0.638 -0.019 -0.398
H 0.872 0.490 -2.378
H 2.326 -0.179 -1.549
S -1.613 0.933 -1.497
C -0.686 0.203 -0.350
C 1.452 0.461 -1.461
O -1.702 -1.012 2.805
N -0.868 -0.806 1.951
H -2.348 -0.071 0.839
N -1.361 -0.267 0.780
H 1.064 -0.433 0.418
O 0.330 -1.039 2.035

Bonds of each atom but hydrogen, with their lengths:
F1: C7 1.380
N2: C6 1.343, C7 1.422, H12 1.009
S5: C6 1.646
C6: N2 1.343, S5 1.646, N11 1.398
C7: F1 1.380, N2 1.422, H3 1.085, H4 1.087
O8: N9 1.211
N9: O8 1.211, N11 1.380, O13 1.223
N11: C6 1.398, N9 1.380, H10 1.008
O13: N9 1.223

Double bonds: S5=C6, O8=N9

SMILES: O=[N+]([O-])NC(=S)NCF

Atoms in the order of the SMILES: O8, N9, O13, N11, C6, S5, N2, C7, F1